Calculated bond lengths and angles (gas phase, atoms numbered as in the SMILES, hydrogens last)

C[C@@H]1N[C@@H](C(F)(F)F)[C@H]2[C@@H](N1)SCN[C@@H]2[N+](=O)[O-]:

| bond | length (Å) |
| --- | --- |
| C1-C2 | 1.511 |
| C2-N3 | 1.445 |
| N3-C4 | 1.455 |
| C4-C5 | 1.522 |
| C5-F6 | 1.338 |
| C5-F7 | 1.328 |
| C5-F8 | 1.347 |
| C4-C9 | 1.543 |
| C9-C10 | 1.534 |
| C10-N11 | 1.447 |
| C10-S12 | 1.832 |
| S12-C13 | 1.804 |
| C13-N14 | 1.455 |
| N14-C15 | 1.412 |
| C15-N16 | 1.569 |
| N16=O17 | 1.219 |
| N16-O18 | 1.219 |
| N11-C2 | 1.470 |
| C15-C9 | 1.528 |

| angle | value (degrees) |
| --- | --- |
| C1-C2-N3 | 110.3 |
| C1-C2-N11 | 109.3 |
| N3-C2-N11 | 109.8 |
| C2-N3-C4 | 114.0 |
| N3-C4-C5 | 108.0 |
| N3-C4-C9 | 112.7 |
| C5-C4-C9 | 112.1 |
| C4-C5-F6 | 112.3 |
| C4-C5-F7 | 111.5 |
| C4-C5-F8 | 111.4 |
| F6-C5-F7 | 107.7 |
| F6-C5-F8 | 106.6 |
| F7-C5-F8 | 107.0 |
| C4-C9-C10 | 108.9 |

C=C[C@@H](O)[C@@]12NCOC[C@@]13CC[C@H](S)[C@@H]3SCS2:

| bond | length (Å) |
| --- | --- |
| C1=C2 | 1.333 |
| C2-C3 | 1.498 |
| C3-O4 | 1.426 |
| C3-C5 | 1.542 |
| C5-N6 | 1.464 |
| N6-C7 | 1.440 |
| C7-O8 | 1.411 |
| O8-C9 | 1.418 |
| C9-C10 | 1.538 |
| C10-C11 | 1.540 |
| C11-C12 | 1.533 |
| C12-C13 | 1.546 |
| C13-S14 | 1.818 |
| C13-C15 | 1.545 |
| C15-S16 | 1.802 |
| S16-C17 | 1.802 |
| C17-S18 | 1.808 |
| C10-C5 | 1.562 |
| S18-C5 | 1.844 |
| C15-C10 | 1.544 |

| angle | value (degrees) |
| --- | --- |
| C1-C2-C3 | 121.9 |
| C2-C3-O4 | 110.2 |
| C2-C3-C5 | 113.5 |
| O4-C3-C5 | 109.0 |
| C3-C5-N6 | 104.1 |
| C3-C5-C10 | 114.6 |
| C3-C5-S18 | 110.8 |
| N6-C5-C10 | 111.9 |
| N6-C5-S18 | 102.6 |
| C10-C5-S18 | 111.9 |
| C5-N6-C7 | 115.7 |
| N6-C7-O8 | 113.5 |
| C7-O8-C9 | 108.4 |
| O8-C9-C10 | 111.1 |